**Computed reaction energies (isolated molecules, 298.15 K, from a machine-learned potential, ±0.03 eV)**

reaction: heat of reaction (eV)
CN(C)N1CCN(C2CC2)CC1 + [H][H] (hydrogen) = CC(C)N1CCN(N(C)C)CC1: -1.258
CN(C)N1CCN(C2CC2)CC1 + ClCl (chlorine) = CN(C)N1CCN(C2CC2)C(Cl)C1 + Cl (hydrogen chloride): -1.309
CN(C)N1CCN(C=O)CC1 + ClCl (chlorine) = CN(C)N1CCN(C=O)C(Cl)C1 + Cl (hydrogen chloride): -1.334
CN(C)N1CCN(C=O)CC1 + OO (hydrogen peroxide) = CN(C)N1CCN(C(=O)O)CC1 + O (water): -3.558
CN(C)N1CCN(Cl)CC1 + ClCl (chlorine) = CN(CCl)N1CCN(Cl)CC1 + Cl (hydrogen chloride): -1.421
CN(C)N1CCN(Cl)CC1 + ClCl (chlorine) = CN(C)N1CCN(Cl)CC1Cl + Cl (hydrogen chloride): -1.224
CN(C)N1CCN(F)CC1 + ClCl (chlorine) = CN(CCl)N1CCN(F)CC1 + Cl (hydrogen chloride): -1.469
CN(C)N1CCN(F)CC1 + ClCl (chlorine) = CN(C)N1CCN(F)C(Cl)C1 + Cl (hydrogen chloride): -1.300
CN(C)N1CCN(S)CC1 + ClCl (chlorine) = CN(C)N1CCN(S)CC1Cl + Cl (hydrogen chloride): -1.458
CN(C)N1CCN(S)CC1 + ClCl (chlorine) = CN(C)N1CCN(S)C(Cl)C1 + Cl (hydrogen chloride): -1.254
CN(C)N1CCN(c2ccccc2)CC1 + ClCl (chlorine) = CN(C)N1CCN(c2cccc(Cl)c2)CC1 + Cl (hydrogen chloride): -1.299
CN(C)N1CCN(c2ccccc2)CC1 + ClCl (chlorine) = CN(CCl)N1CCN(c2ccccc2)CC1 + Cl (hydrogen chloride): -1.242
CN(C)N1CCNCC1 + ClCl (chlorine) = CN(C)N1CCNC(Cl)C1 + Cl (hydrogen chloride): -1.520
CN(C)N1CCNCC1 + ClCl (chlorine) = CN(C)N1CCNCC1Cl + Cl (hydrogen chloride): -1.302
CN1CCN(C#N)CC1 + O (water) = CN1CCN(C(N)=O)CC1: -1.261
CN1CCN(C#N)CC1 + ClCl (chlorine) = N#CN1CCN(CCl)CC1 + Cl (hydrogen chloride): -1.434
CN1CCN(C(C)(C)C)CC1 + C (methane) = CC (ethane) + CC(C)N1CCN(C)CC1: 0.157
CN1CCN(C(C)(C)C)CC1 + ClCl (chlorine) = CN1CCN(C(C)(C)C)C(Cl)C1 + Cl (hydrogen chloride): -1.530
CN1CCN(C(F)(F)F)CC1 + ClCl (chlorine) = CN1CCN(C(F)(F)F)CC1Cl + Cl (hydrogen chloride): -1.297
CN1CCN(C(F)(F)F)CC1 + ClCl (chlorine) = FC(F)(F)N1CCN(CCl)CC1 + Cl (hydrogen chloride): -1.448
CN1CCN(C(N)=O)CC1 + ClCl (chlorine) = CN1CCN(C(N)=O)C(Cl)C1 + Cl (hydrogen chloride): -1.367
CN1CCN(C(N)=O)CC1 + ClCl (chlorine) = NC(=O)N1CCN(CCl)CC1 + Cl (hydrogen chloride): -1.460
CN1CCN(C)CC1 + ClCl (chlorine) = CN1CCN(C)C(Cl)C1 + Cl (hydrogen chloride): -1.505
CN1CCN(C)CC1 + ClCl (chlorine) = CN1CCN(CCl)CC1 + Cl (hydrogen chloride): -1.478